# Proton affinities, calculated (gas phase, 298.15 K, ±1.8 kJ/mol)

## O=COCB(O)O

ion formed      atom  proton affinity (kJ/mol)
OB(O)COC=[OH+]  O     813.9
O=C[OH+]CB(O)O  O     746.1

## O=COCBr

ion formed   atom  proton affinity (kJ/mol)
[OH+]=COCBr  O     766.2
O=C[OH+]CBr  O     686.3